# Reaction energies, calculated (isolated molecules, 298.15 K, machine-learned potential, ±3 kJ/mol)

reaction: type; reaction enthalpy (kJ/mol); ΔG (kJ/mol)
- CC1CC1 (methylcyclopropane) + NCNC(=O)CN → NCNC(=O)C(N)C1CC1 + C (methane): reverse of the exchange of groups with methane; -25; -15
- NCNC(=O)C(N)C1(Cl)CC1 + Cl (hydrogen chloride) → NCNC(=O)C(N)C1CC1 + ClCl (chlorine): reverse of the chlorination of a saturated carbon; 124; 120